**Enthalpies of homolysis (calculated, gas phase, 298.15 K, machine-learned potential, ±1.9 kJ/mol)**

C=CC(C)(C)CC1CC1:

| bond | radicals formed | enthalpy of homolysis (kJ/mol) |
| --- | --- | --- |
| C-C | C=C[C](C)C + [CH2]C1CC1 | 291.3 |
| C-C | C=C[C](C)CC1CC1 + methyl radical, [CH3] | 306.7 |
| C-H | C=CC(C)(C)[CH]C1CC1 + hydrogen atom, [H] | 407.4 |
| C-C | vinyl radical, [CH]=C + C[C](C)CC1CC1 | 409.0 |
| C-C | [CH2]C(C)(C)C=C + [CH]1CC1 | 413.8 |
| C-H | [CH2]C(C)(C=C)CC1CC1 + hydrogen atom, [H] | 429.2 |
| C-H | C=CC(C)(C)C[C]1CC1 + hydrogen atom, [H] | 443.9 |
| C-H | C=[C]C(C)(C)CC1CC1 + hydrogen atom, [H] | 450.1 |
| C-H | C=CC(C)(C)CC1[CH]C1 + hydrogen atom, [H] | 454.2 |
| C-H | [CH]=CC(C)(C)CC1CC1 + hydrogen atom, [H] | 464.2 |

C=CC(C)(C)CC=O:

| bond | radicals formed | enthalpy of homolysis (kJ/mol) |
| --- | --- | --- |
| C-C | C=C[C](C)C + [CH2]C=O | 272.3 |
| C-C | C=C[C](C)CC=O + methyl radical, [CH3] | 304.7 |
| C-C | [CH2]C(C)(C)C=C + formyl radical, [CH]=O | 349.1 |
| C-H | C=CC(C)(C)C[C]=O + hydrogen atom, [H] | 372.0 |
| C-H | C=CC(C)(C)[CH]C=O + hydrogen atom, [H] | 383.4 |
| C-C | vinyl radical, [CH]=C + C[C](C)CC=O | 402.9 |
| C-H | [CH2]C(C)(C=C)CC=O + hydrogen atom, [H] | 430.6 |
| C-H | C=[C]C(C)(C)CC=O + hydrogen atom, [H] | 451.0 |
| C-H | [CH]=CC(C)(C)CC=O + hydrogen atom, [H] | 463.1 |

C=CC(C)(C)CCN:

| bond | radicals formed | enthalpy of homolysis (kJ/mol) |
| --- | --- | --- |
| C-C | C=C[C](C)CCN + methyl radical, [CH3] | 300.6 |
| C-C | C=C[C](C)C + [CH2]CN | 300.7 |
| C-C | [CH2]C(C)(C)C=C + [CH2]N | 342.5 |
| C-N | [CH2]CC(C)(C)C=C + amino radical, [NH2] | 353.4 |
| C-H | C=CC(C)(C)C[CH]N + hydrogen atom, [H] | 382.2 |
| C-C | vinyl radical, [CH]=C + C[C](C)CCN | 405.6 |
| C-H | C=CC(C)(C)[CH]CN + hydrogen atom, [H] | 415.3 |
| N-H | C=CC(C)(C)CC[NH] + hydrogen atom, [H] | 415.4 |
| C-H | [CH2]C(C)(C=C)CCN + hydrogen atom, [H] | 428.2 |
| C-H | C=[C]C(C)(C)CCN + hydrogen atom, [H] | 449.8 |
| C-H | [CH]=CC(C)(C)CCN + hydrogen atom, [H] | 462.7 |